Calculated bond lengths and angles (gas phase, atoms numbered as in the SMILES, hydrogens last)

**N#Cc1ccc(CCC(F)F)cc1**

bond: length (Å)
N1#C2: 1.158
C2-C3: 1.434
C3:C4: 1.397
C4:C5: 1.386
C5:C6: 1.396
C6-C7: 1.505
C7-C8: 1.530
C8-C9: 1.504
C9-F10: 1.364
C9-F11: 1.358
C6:C12: 1.395
C12:C13: 1.388
C13:C3: 1.395

angle: value (degrees)
N1-C2-C3: 179.9
C2-C3-C4: 119.9
C2-C3-C13: 120.0
C4-C3-C13: 120.1
C3-C4-C5: 119.6
C4-C5-C6: 121.0
C5-C6-C7: 120.3
C5-C6-C12: 118.7
C7-C6-C12: 120.9
C6-C7-C8: 112.5
C7-C8-C9: 112.6
C8-C9-F10: 110.0
C8-C9-F11: 109.8
F10-C9-F11: 107.0

**N#Cc1ccc(CC[C@H]2CO2)cc1**

bond: length (Å)
N1#C2: 1.158
C2-C3: 1.434
C3:C4: 1.396
C4:C5: 1.387
C5:C6: 1.396
C6-C7: 1.503
C7-C8: 1.534
C8-C9: 1.500
C9-C10: 1.460
C10-O11: 1.432
C6:C12: 1.396
C12:C13: 1.388
C13:C3: 1.395
O11-C9: 1.433

angle: value (degrees)
N1-C2-C3: 179.9
C2-C3-C4: 119.9
C2-C3-C13: 120.0
C4-C3-C13: 120.1
C3-C4-C5: 119.6
C4-C5-C6: 121.0
C5-C6-C7: 120.6
C5-C6-C12: 118.7
C7-C6-C12: 120.7
C6-C7-C8: 112.5
C7-C8-C9: 111.9
C8-C9-C10: 122.1
C8-C9-O11: 115.2
C10-C9-O11: 59.3